Enthalpies of homolysis, calculated (gas phase, 298.15 K, ±2 kJ/mol)

**COC(=O)CNC(=O)NCN(C)C**

| bond | radicals formed | enthalpy of homolysis (kJ/mol) |
| --- | --- | --- |
| C-O | methyl radical, [CH3] + CN(C)CNC(=O)NCC([O])=O | 369 |
| C-O | methoxy radical, C[O] + CN(C)CNC(=O)NC[C]=O | 420 |
| C-C | CO[C]=O + [CH2]NC(=O)NCN(C)C | 366 |
| C-N | [CH2]C(=O)OC + CN(C)CNC([NH])=O | 371 |
| C-N | COC(=O)C[NH] + CN(C)CN[C]=O | 400 |
| C-N | COC(=O)CN[C]=O + CN(C)C[NH] | 406 |
| C-N | COC(=O)CNC([NH])=O + [CH2]N(C)C | 366 |
| C-N | [CH2]NC(=O)NCC(=O)OC + C[N]C | 326 |
| C-N | C[N]CNC(=O)NCC(=O)OC + methyl radical, [CH3] | 343 |
| C-H | [CH2]OC(=O)CNC(=O)NCN(C)C + hydrogen atom, [H] | 418 |
| C-H | COC(=O)[CH]NC(=O)NCN(C)C + hydrogen atom, [H] | 348 |
| N-H | COC(=O)C[N]C(=O)NCN(C)C + hydrogen atom, [H] | 445 |
| N-H | COC(=O)CNC(=O)[N]CN(C)C + hydrogen atom, [H] | 441 |
| C-H | COC(=O)CNC(=O)N[CH]N(C)C + hydrogen atom, [H] | 386 |
| C-H | [CH2]N(C)CNC(=O)NCC(=O)OC + hydrogen atom, [H] | 391 |

**COC(=O)CNC(=O)NCNC(C)=O**

| bond | radicals formed | enthalpy of homolysis (kJ/mol) |
| --- | --- | --- |
| C-O | methyl radical, [CH3] + CC(=O)NCNC(=O)NCC([O])=O | 373 |
| C-O | methoxy radical, C[O] + CC(=O)NCNC(=O)NC[C]=O | 427 |
| C-C | CO[C]=O + [CH2]NC(=O)NCNC(C)=O | 367 |
| C-N | [CH2]C(=O)OC + CC(=O)NCNC([NH])=O | 370 |
| C-N | COC(=O)C[NH] + CC(=O)NCN[C]=O | 403 |
| C-N | COC(=O)CN[C]=O + CC(=O)NC[NH] | 411 |
| C-N | COC(=O)CNC([NH])=O + [CH2]NC(C)=O | 377 |
| C-N | [CH2]NC(=O)NCC(=O)OC + CC([NH])=O | 396 |
| C-N | COC(=O)CNC(=O)NC[NH] + acetyl radical, C[C]=O | 420 |
| C-C | COC(=O)CNC(=O)NCN[C]=O + methyl radical, [CH3] | 374 |
| C-H | [CH2]OC(=O)CNC(=O)NCNC(C)=O + hydrogen atom, [H] | 418 |
| C-H | COC(=O)[CH]NC(=O)NCNC(C)=O + hydrogen atom, [H] | 349 |
| N-H | COC(=O)C[N]C(=O)NCNC(C)=O + hydrogen atom, [H] | 448 |
| N-H | COC(=O)CNC(=O)[N]CNC(C)=O + hydrogen atom, [H] | 441 |
| C-H | COC(=O)CNC(=O)N[CH]NC(C)=O + hydrogen atom, [H] | 393 |
| N-H | COC(=O)CNC(=O)NC[N]C(C)=O + hydrogen atom, [H] | 459 |
| C-H | [CH2]C(=O)NCNC(=O)NCC(=O)OC + hydrogen atom, [H] | 411 |

**COC(=O)CNC(=O)NCS**

| bond | radicals formed | enthalpy of homolysis (kJ/mol) |
| --- | --- | --- |
| C-O | methyl radical, [CH3] + [O]C(=O)CNC(=O)NCS | 373 |
| C-O | methoxy radical, C[O] + O=[C]CNC(=O)NCS | 426 |
| C-C | CO[C]=O + [CH2]NC(=O)NCS | 365 |
| C-N | [CH2]C(=O)OC + [NH]C(=O)NCS | 366 |
| C-N | COC(=O)C[NH] + O=[C]NCS | 401 |
| C-N | COC(=O)CN[C]=O + [NH]CS | 397 |
| C-N | COC(=O)CNC([NH])=O + [CH2]S | 360 |
| C-S | [CH2]NC(=O)NCC(=O)OC + sulfanyl radical, [SH] | 291 |
| C-H | [CH2]OC(=O)CNC(=O)NCS + hydrogen atom, [H] | 416 |
| C-H | COC(=O)[CH]NC(=O)NCS + hydrogen atom, [H] | 361 |
| N-H | COC(=O)C[N]C(=O)NCS + hydrogen atom, [H] | 438 |
| N-H | COC(=O)CNC(=O)[N]CS + hydrogen atom, [H] | 426 |
| C-H | COC(=O)CNC(=O)N[CH]S + hydrogen atom, [H] | 387 |
| S-H | COC(=O)CNC(=O)NC[S] + hydrogen atom, [H] | 368 |

**COC(=O)CNC(=O)NCSC**

| bond | radicals formed | enthalpy of homolysis (kJ/mol) |
| --- | --- | --- |
| C-O | methyl radical, [CH3] + CSCNC(=O)NCC([O])=O | 373 |
| C-O | methoxy radical, C[O] + CSCNC(=O)NC[C]=O | 423 |
| C-C | CO[C]=O + [CH2]NC(=O)NCSC | 369 |
| C-N | [CH2]C(=O)OC + CSCNC([NH])=O | 368 |
| C-N | COC(=O)C[NH] + CSCN[C]=O | 398 |
| C-N | COC(=O)CN[C]=O + CSC[NH] | 400 |
| C-N | COC(=O)CNC([NH])=O + [CH2]SC | 356 |
| C-S | [CH2]NC(=O)NCC(=O)OC + C[S] | 286 |
| C-S | COC(=O)CNC(=O)NC[S] + methyl radical, [CH3] | 314 |
| C-H | [CH2]OC(=O)CNC(=O)NCSC + hydrogen atom, [H] | 418 |
| C-H | COC(=O)[CH]NC(=O)NCSC + hydrogen atom, [H] | 350 |
| N-H | COC(=O)C[N]C(=O)NCSC + hydrogen atom, [H] | 436 |
| N-H | COC(=O)CNC(=O)[N]CSC + hydrogen atom, [H] | 427 |
| C-H | COC(=O)CNC(=O)N[CH]SC + hydrogen atom, [H] | 387 |
| C-H | [CH2]SCNC(=O)NCC(=O)OC + hydrogen atom, [H] | 396 |

**COC(=O)CNC(=O)NC[N+](=O)[O-]**

| bond | radicals formed | enthalpy of homolysis (kJ/mol) |
| --- | --- | --- |
| C-O | methyl radical, [CH3] + [O]C(=O)CNC(=O)NC[N+](=O)[O-] | 378 |
| C-O | methoxy radical, C[O] + O=[C]CNC(=O)NC[N+](=O)[O-] | 427 |
| C-C | CO[C]=O + [CH2]NC(=O)NC[N+](=O)[O-] | 370 |
| C-N | [CH2]C(=O)OC + [NH]C(=O)NC[N+](=O)[O-] | 376 |
| C-N | COC(=O)C[NH] + O=[C]NC[N+](=O)[O-] | 413 |
| C-N | COC(=O)CN[C]=O + [NH]C[N+](=O)[O-] | 400 |
| C-N | COC(=O)CNC([NH])=O + [CH2][N+](=O)[O-] | 392 |
| C-H | [CH2]OC(=O)CNC(=O)NC[N+](=O)[O-] + hydrogen atom, [H] | 419 |
| C-H | COC(=O)[CH]NC(=O)NC[N+](=O)[O-] + hydrogen atom, [H] | 355 |
| N-H | COC(=O)C[N]C(=O)NC[N+](=O)[O-] + hydrogen atom, [H] | 450 |
| N-H | COC(=O)CNC(=O)[N]C[N+](=O)[O-] + hydrogen atom, [H] | 451 |
| C-H | COC(=O)CNC(=O)N[CH][N+](=O)[O-] + hydrogen atom, [H] | 366 |
| C-N | [CH2]NC(=O)NCC(=O)OC + O=[N+][O-] | 239 |

**COCNC(=O)NCC(C)C**

| bond | radicals formed | enthalpy of homolysis (kJ/mol) |
| --- | --- | --- |
| C-O | methyl radical, [CH3] + CC(C)CNC(=O)NC[O] | 354 |
| C-O | methoxy radical, C[O] + [CH2]NC(=O)NCC(C)C | 352 |
| C-N | [CH2]OC + CC(C)CNC([NH])=O | 381 |
| C-N | COC[NH] + CC(C)CN[C]=O | 398 |
| C-N | COCN[C]=O + CC(C)C[NH] | 396 |
| C-N | COCNC([NH])=O + [CH2]C(C)C | 387 |
| C-C | [CH2]NC(=O)NCOC + isopropyl radical, C[CH]C | 344 |
| C-C | C[CH]CNC(=O)NCOC + methyl radical, [CH3] | 374 |
| C-H | [CH2]OCNC(=O)NCC(C)C + hydrogen atom, [H] | 410 |
| C-H | CO[CH]NC(=O)NCC(C)C + hydrogen atom, [H] | 403 |
| N-H | COC[N]C(=O)NCC(C)C + hydrogen atom, [H] | 433 |
| N-H | COCNC(=O)[N]CC(C)C + hydrogen atom, [H] | 429 |
| C-H | COCNC(=O)N[CH]C(C)C + hydrogen atom, [H] | 393 |
| C-H | COCNC(=O)NC[C](C)C + hydrogen atom, [H] | 405 |
| C-H | [CH2]C(C)CNC(=O)NCOC + hydrogen atom, [H] | 424 |

**COCNC(=O)NCC(F)(F)F**

| bond | radicals formed | enthalpy of homolysis (kJ/mol) |
| --- | --- | --- |
| C-O | methyl radical, [CH3] + [O]CNC(=O)NCC(F)(F)F | 357 |
| C-O | methoxy radical, C[O] + [CH2]NC(=O)NCC(F)(F)F | 354 |
| C-N | [CH2]OC + [NH]C(=O)NCC(F)(F)F | 391 |
| C-N | COC[NH] + O=[C]NCC(F)(F)F | 408 |
| C-N | COCN[C]=O + [NH]CC(F)(F)F | 402 |
| C-N | COCNC([NH])=O + [CH2]C(F)(F)F | 392 |
| C-C | [CH2]NC(=O)NCOC + F[C](F)F | 392 |
| C-F | COCNC(=O)NC[C](F)F + fluorine atom, [F] | 535 |
| C-H | [CH2]OCNC(=O)NCC(F)(F)F + hydrogen atom, [H] | 410 |
| C-H | CO[CH]NC(=O)NCC(F)(F)F + hydrogen atom, [H] | 406 |
| N-H | COC[N]C(=O)NCC(F)(F)F + hydrogen atom, [H] | 442 |
| N-H | COCNC(=O)[N]CC(F)(F)F + hydrogen atom, [H] | 437 |
| C-H | COCNC(=O)N[CH]C(F)(F)F + hydrogen atom, [H] | 397 |

**COCNC(=O)NCC(N)=O**

| bond | radicals formed | enthalpy of homolysis (kJ/mol) |
| --- | --- | --- |
| C-O | methyl radical, [CH3] + NC(=O)CNC(=O)NC[O] | 354 |
| C-O | methoxy radical, C[O] + [CH2]NC(=O)NCC(N)=O | 349 |
| C-N | [CH2]OC + [NH]C(=O)NCC(N)=O | 385 |
| C-N | COC[NH] + NC(=O)CN[C]=O | 403 |
| C-N | COCN[C]=O + [NH]CC(N)=O | 393 |
| C-N | COCNC([NH])=O + [CH2]C(N)=O | 377 |
| C-C | [CH2]NC(=O)NCOC + N[C]=O | 345 |
| C-N | COCNC(=O)NC[C]=O + amino radical, [NH2] | 418 |
| C-H | [CH2]OCNC(=O)NCC(N)=O + hydrogen atom, [H] | 405 |
| C-H | CO[CH]NC(=O)NCC(N)=O + hydrogen atom, [H] | 394 |
| N-H | COC[N]C(=O)NCC(N)=O + hydrogen atom, [H] | 437 |
| N-H | COCNC(=O)[N]CC(N)=O + hydrogen atom, [H] | 432 |
| C-H | COCNC(=O)N[CH]C(N)=O + hydrogen atom, [H] | 353 |
| N-H | COCNC(=O)NCC([NH])=O + hydrogen atom, [H] | 474 |